Reaction energies (calculated, gas phase, 298.15 K, machine-learned potential, ±3 kJ/mol):

reaction: type; ΔH (kJ/mol); ΔG (kJ/mol)
- COc1cccc(C(=O)NCCO)c1 + ClCl (chlorine) ⇌ COc1cccc(C(=O)NC(Cl)CO)c1 + Cl (hydrogen chloride): chlorination of a saturated carbon; -137.0; -134.1
- COc1cccc(C(=O)NCCO)c1 + O (water) ⇌ COc1cccc(C(=O)O)c1 + NCCO (ethanolamine): hydrolysis of the C(=O)-N bond; 19.6; 12.8
- COc1cccc(C(=O)NCCl)c1 + ClCl (chlorine) ⇌ COc1cc(Cl)cc(C(=O)NCCl)c1 + Cl (hydrogen chloride): chlorination of the aromatic ring; -120.2; -117.9
- COc1cccc(C(=O)NCCl)c1 + C (methane) ⇌ COc1cccc(C)c1 + O=CNCCl: exchange of groups with methane; 42.9; 28.9